**Calculated conformers (gas phase, atoms numbered as in the SMILES, hydrogens last, ±0.1 kcal/mol)**

**CC(C)c1cc(C=O)on1**

conformer	shape	energy above the lowest (kcal/mol)
1	C1-C2-C4-C5 -62°; C5-C6-C7-O8 0°	0.00
2	C1-C2-C4-C5 117°; C5-C6-C7-O8 0°	0.98
3	C1-C2-C4-C5 62°; C5-C6-C7-O8 180°	1.47
4	C1-C2-C4-C5 118°; C5-C6-C7-O8 180°	2.43

**N#Cc1ccc([C@H](N)CN)cc1**

conformer	shape	energy above the lowest (kcal/mol)
1	C5-C6-C7-N8 32°; C6-C7-N8-H16 73°; C6-C7-C9-N10 -178°; C7-C9-N10-H20 -163°	0.00
2	C5-C6-C7-N8 -145°; C6-C7-N8-H16 58°; C6-C7-C9-N10 177°; C7-C9-N10-H20 -89°	0.87
3	C5-C6-C7-N8 -144°; C6-C7-N8-H16 62°; C6-C7-C9-N10 -62°; C7-C9-N10-H20 -171°	1.05
4	C5-C6-C7-N8 -126°; C6-C7-N8-H16 64°; C6-C7-C9-N10 -169°; C7-C9-N10-H20 -174°	1.91
5	C5-C6-C7-N8 -135°; C6-C7-N8-H16 -65°; C6-C7-C9-N10 -58°; C7-C9-N10-H20 -170°	2.26

**CC(=O)Oc1cc(CO)cc([N+](=O)[O-])c1**

conformer	shape	energy above the lowest (kcal/mol)
1	C1-C2-O4-C5 179°; C2-O4-C5-C6 -60°; C6-C7-C8-O9 28°; C7-C8-O9-H22 62°; C10-C11-N12-O13 0°	0.00
2	C1-C2-O4-C5 177°; C2-O4-C5-C6 -65°; C6-C7-C8-O9 23°; C7-C8-O9-H22 66°; C10-C11-N12-O13 180°	0.05
3	C1-C2-O4-C5 179°; C2-O4-C5-C6 -92°; C6-C7-C8-O9 -10°; C7-C8-O9-H22 178°; C10-C11-N12-O13 0°	0.78
4	C1-C2-O4-C5 179°; C2-O4-C5-C6 56°; C6-C7-C8-O9 171°; C7-C8-O9-H22 174°; C10-C11-N12-O13 -2°	0.83
5	C1-C2-O4-C5 -4°; C2-O4-C5-C6 -84°; C6-C7-C8-O9 15°; C7-C8-O9-H22 -176°; C10-C11-N12-O13 0°	5.06

**COC(=O)[C@H]1c2c(N)c(C(N)=O)n(CP(C)C)c2N[C@H]1F**

conformer	shape	energy above the lowest (kcal/mol)
1	C1-O2-C3-O4 -3°; O2-C3-C5-C6 -167°; C6-C7-N8-H26 147°; C7-C9-C10-N11 -15°; C9-C10-N11-H28 -34°; hydrogen bond N8-H···O4 2.24 Å	0.00
2	C1-O2-C3-O4 -3°; O2-C3-C5-C6 -166°; C6-C7-N8-H26 -110°; C7-C9-C10-N11 -4°; C9-C10-N11-H28 167°; hydrogen bond N8-H···O4 2.28 Å	0.53
3	C1-O2-C3-O4 2°; O2-C3-C5-C6 9°; C6-C7-N8-H26 23°; C7-C9-C10-N11 -17°; C9-C10-N11-H28 -170°	1.85
4	C1-O2-C3-O4 -2°; O2-C3-C5-C6 -167°; C6-C7-N8-H26 25°; C7-C9-C10-N11 -17°; C9-C10-N11-H28 -35°; hydrogen bond N8-H···O4 2.26 Å	2.42
5	C1-O2-C3-O4 -2°; O2-C3-C5-C6 -164°; C6-C7-N8-H26 -115°; C7-C9-C10-N11 -2°; C9-C10-N11-H28 167°; hydrogen bond N8-H···O4 2.26 Å	2.55

**COC(=O)[C@H]1c2c(N)c(C(N)=O)n(CP(C)C)c2N[C@@H]1F**

conformer	shape	energy above the lowest (kcal/mol)
1	C1-O2-C3-O4 -1°; O2-C3-C5-C6 -117°; C6-C7-N8-H26 20°; C7-C9-C10-N11 -3°; C9-C10-N11-H28 -169°	0.00
2	C1-O2-C3-O4 -1°; O2-C3-C5-C6 -121°; C6-C7-N8-H26 22°; C7-C9-C10-N11 -5°; C9-C10-N11-H28 -169°	0.01
3	C1-O2-C3-O4 0°; O2-C3-C5-C6 -129°; C6-C7-N8-H26 148°; C7-C9-C10-N11 -21°; C9-C10-N11-H28 -170°; hydrogen bond N8-H···O4 2.30 Å	0.65

**N=C(Br)CCc1ccccc1**

conformer	shape	energy above the lowest (kcal/mol)
1	N1-C2-C4-C5 2°; C2-C4-C5-C6 -179°; C4-C5-C6-C7 -87°	0.00
2	N1-C2-C4-C5 -116°; C2-C4-C5-C6 59°; C4-C5-C6-C7 -103°	0.13
3	N1-C2-C4-C5 75°; C2-C4-C5-C6 61°; C4-C5-C6-C7 -97°	1.38
4	N1-C2-C4-C5 -107°; C2-C4-C5-C6 61°; C4-C5-C6-C7 -93°	3.19
5	N1-C2-C4-C5 108°; C2-C4-C5-C6 180°; C4-C5-C6-C7 -94°	4.08